**Deprotonation enthalpies (computed, gas phase, 298.15 K, machine-learned potential, ±0.5 kcal/mol)**

C#Cc1nncnc1C(C)Cc1ccccc1

ion formed,atom,deprotonation enthalpy (kcal/mol)
[C-]#Cc1nncnc1C(C)Cc1ccccc1,C,353.7

CCCC=CC(=O)CCl

ion formed,atom,deprotonation enthalpy (kcal/mol)
CCCC=CC(=O)[CH-]Cl,C,355.2

O=P(O)(O)OC([SiH3])CO

ion formed,atom,deprotonation enthalpy (kcal/mol)
O=P([O-])(O)OC([SiH3])CO,O,319.3

CCCC(C=O)CC=O

ion formed,atom,deprotonation enthalpy (kcal/mol)
CCCC(C=O)[CH-]C=O,C,350.6
CCC[C-](C=O)CC=O,C,351.9

NC(=O)CCCC[N+](=O)[O-]

ion formed,atom,deprotonation enthalpy (kcal/mol)
NC(=O)CCC[CH-][N+](=O)[O-],C,343.4
[NH-]C(=O)CCCC[N+](=O)[O-],N,351.6
NC(=O)[CH-]CCC[N+](=O)[O-],C,361.9

CCC(CN)CCC(=O)O

ion formed,atom,deprotonation enthalpy (kcal/mol)
CCC(CN)CCC(=O)[O-],O,339.8
CCC(CN)C[CH-]C(=O)O,C,360.8

N#CN1CCN(S)CC1

ion formed,atom,deprotonation enthalpy (kcal/mol)
N#CN1CCN([S-])CC1,S,342.4

SCN=CCCl

ion formed,atom,deprotonation enthalpy (kcal/mol)
[S-]CN=CCCl,S,344.9